Reaction enthalpies from bond strengths, computed (isolated molecules, 298.15 K, bond dissociation enthalpies in kJ/mol, ±2 kJ/mol)

Cc1ccc(CC(=O)CO)cc1 + chloromethane, CCl -> methane, C + Cc1ccc(CC(=O)CO)cc1Cl; broken H-C in Cc1ccc(CC(=O)CO)cc1 471.7, C-Cl in chloromethane, CCl 349.7; formed H-C in methane, C 438.0, C-Cl in Cc1ccc(CC(=O)CO)cc1Cl 408.2; ΔH 821.4 - 846.2 = -24.8 kJ/mol

CN(C)c1cc(C(=O)O)on1 + hydrogen, [H][H] -> water, O + CN(C)c1cc(C=O)on1; broken O-C in CN(C)c1cc(C(=O)O)on1 458.3, H-H in hydrogen, [H][H] 435.4; formed O-H in water, O 496.4, C-H in CN(C)c1cc(C=O)on1 386.6; ΔH 893.7 - 883.0 = 10.7 kJ/mol

CCc1cccc(NC(=O)CC(C)C)c1 + methane, C -> CCc1cccc(C)c1 + CC(C)CC(N)=O; broken C-N in CCc1cccc(NC(=O)CC(C)C)c1 461.5, C-H in methane, C 438.0; formed C-C in CCc1cccc(C)c1 430.5, N-H in CC(C)CC(N)=O 468.6; ΔH 899.5 - 899.1 = 0.4 kJ/mol